Computed conformers (isolated molecules, atoms numbered as in the SMILES, hydrogens last, ±0.4 kJ/mol)

COC/C=C/OC(F)(F)F

conformer	shape	energy above the lowest (kJ/mol)
1	C1-O2-C3-C4 -179°; O2-C3-C4-C5 0°; C4-C5-O6-C7 -180°; C5-O6-C7-F8 -60°	0.00
2	C1-O2-C3-C4 71°; O2-C3-C4-C5 -119°; C4-C5-O6-C7 -177°; C5-O6-C7-F8 59°	0.90
3	C1-O2-C3-C4 -177°; O2-C3-C4-C5 -119°; C4-C5-O6-C7 -177°; C5-O6-C7-F8 -180°	2.03
4	C1-O2-C3-C4 83°; O2-C3-C4-C5 12°; C4-C5-O6-C7 174°; C5-O6-C7-F8 61°	4.13
5	C1-O2-C3-C4 -180°; O2-C3-C4-C5 0°; C4-C5-O6-C7 0°; C5-O6-C7-F8 61°	5.04

COC/C=C\OC(F)(F)F

conformer	shape	energy above the lowest (kJ/mol)
1	C1-O2-C3-C4 72°; O2-C3-C4-C5 -120°; C4-C5-O6-C7 179°; C5-O6-C7-F8 60°	0.00
2	C1-O2-C3-C4 178°; O2-C3-C4-C5 131°; C4-C5-O6-C7 -170°; C5-O6-C7-F8 179°	0.97
3	C1-O2-C3-C4 -79°; O2-C3-C4-C5 -132°; C4-C5-O6-C7 166°; C5-O6-C7-F8 61°	6.69
4	C1-O2-C3-C4 -71°; O2-C3-C4-C5 -20°; C4-C5-O6-C7 175°; C5-O6-C7-F8 -180°	11.35
5	C1-O2-C3-C4 177°; O2-C3-C4-C5 13°; C4-C5-O6-C7 -169°; C5-O6-C7-F8 179°	14.78

CP(C)c1c(N[C@H]2CC[C@H]3CCC[C@H]32)ccc(F)c1S(N)(=O)=O

conformer	shape	energy above the lowest (kJ/mol)
1	C1-P2-C4-C5 101°; C4-C5-N6-C7 164°; C5-N6-C7-C8 89°; C17-C19-S20-N21 -37°; C19-S20-N21-H46 -70°	0.00
2	C1-P2-C4-C5 76°; C4-C5-N6-C7 -170°; C5-N6-C7-C8 163°; C17-C19-S20-N21 110°; C19-S20-N21-H46 60°	2.48
3	C1-P2-C4-C5 -74°; C4-C5-N6-C7 164°; C5-N6-C7-C8 -179°; C17-C19-S20-N21 -109°; C19-S20-N21-H46 141°	5.38
4	C1-P2-C4-C5 34°; C4-C5-N6-C7 160°; C5-N6-C7-C8 92°; C17-C19-S20-N21 -110°; C19-S20-N21-H46 -90°	14.52

CP(C)c1c(N[C@H]2CC[C@@H]3CCC[C@@H]32)ccc(F)c1S(N)(=O)=O

conformer	shape	energy above the lowest (kJ/mol)
1	C1-P2-C4-C5 -75°; C4-C5-N6-C7 165°; C5-N6-C7-C8 88°; C17-C19-S20-N21 -111°; C19-S20-N21-H46 70°	0.00
2	C1-P2-C4-C5 75°; C4-C5-N6-C7 -169°; C5-N6-C7-C8 165°; C17-C19-S20-N21 108°; C19-S20-N21-H46 88°	2.06
3	C1-P2-C4-C5 34°; C4-C5-N6-C7 159°; C5-N6-C7-C8 -175°; C17-C19-S20-N21 -110°; C19-S20-N21-H46 140°	5.68
4	C1-P2-C4-C5 147°; C4-C5-N6-C7 171°; C5-N6-C7-C8 82°; C17-C19-S20-N21 41°; C19-S20-N21-H46 -100°	9.11

C[C@H]1CO[C@H](CCO)[C@H]1[C@](C)(C(N)=O)[C@]12CCS[C@@H]1CCS2

conformer	shape	energy above the lowest (kJ/mol)
1	O4-C5-C6-C7 -51°; C5-C6-C7-O8 78°; C6-C7-O8-H34 -48°; C5-C9-C10-C11 49°; C9-C10-C12-N13 141°; hydrogen bond O8-H···O4 2.00 Å	0.00
2	O4-C5-C6-C7 114°; C5-C6-C7-O8 62°; C6-C7-O8-H34 54°; C5-C9-C10-C11 50°; C9-C10-C12-N13 137°	12.82
3	O4-C5-C6-C7 -49°; C5-C6-C7-O8 78°; C6-C7-O8-H34 -48°; C5-C9-C10-C11 50°; C9-C10-C12-N13 -46°; hydrogen bond O8-H···O4 2.00 Å	13.54
4	O4-C5-C6-C7 59°; C5-C6-C7-O8 179°; C6-C7-O8-H34 68°; C5-C9-C10-C11 49°; C9-C10-C12-N13 -45°	22.28
5	O4-C5-C6-C7 -51°; C5-C6-C7-O8 -170°; C6-C7-O8-H34 54°; C5-C9-C10-C11 49°; C9-C10-C12-N13 -45°	25.87

C[C@H]1CO[C@H](CCO)[C@H]1[C@@](C)(C(N)=O)[C@@]12CCS[C@@H]1CCS2

conformer	shape	energy above the lowest (kJ/mol)
1	O4-C5-C6-C7 70°; C5-C6-C7-O8 68°; C6-C7-O8-H34 74°; C5-C9-C10-C11 49°; C9-C10-C12-N13 51°	0.00
2	O4-C5-C6-C7 65°; C5-C6-C7-O8 -176°; C6-C7-O8-H34 177°; C5-C9-C10-C11 51°; C9-C10-C12-N13 -138°	2.05
3	O4-C5-C6-C7 173°; C5-C6-C7-O8 -58°; C6-C7-O8-H34 125°; C5-C9-C10-C11 56°; C9-C10-C12-N13 -141°	3.39
4	O4-C5-C6-C7 -55°; C5-C6-C7-O8 180°; C6-C7-O8-H34 -64°; C5-C9-C10-C11 51°; C9-C10-C12-N13 54°	10.70
5	O4-C5-C6-C7 -67°; C5-C6-C7-O8 170°; C6-C7-O8-H34 -63°; C5-C9-C10-C11 -30°; C9-C10-C12-N13 -85°	17.51